Computed reaction energies (isolated molecules, 298.15 K, ±3 kJ/mol)

| reaction | type | heat of reaction (kJ/mol) | ΔG (kJ/mol) |
| --- | --- | --- | --- |
| hydrogen cyanide (C#N) + 2-(4-methylphenyl)pyridine (Cc1ccc(-c2ccccn2)cc1) = 2-(4-cyanophenyl)pyridine (N#Cc1ccc(-c2ccccn2)cc1) + methane (C) | reverse of the exchange of groups with methane | -38.0 | -33.3 |
| N#Cc1ccc(-c2ncccc2Cl)cc1 + hydrogen chloride (Cl) = 2-(4-cyanophenyl)pyridine (N#Cc1ccc(-c2ccccn2)cc1) + chlorine (ClCl) | reverse of the chlorination of the aromatic ring | 107.7 | 104.9 |
| N#Cc1ccc(-c2ccc(Cl)cn2)cc1 + hydrogen chloride (Cl) = 2-(4-cyanophenyl)pyridine (N#Cc1ccc(-c2ccccn2)cc1) + chlorine (ClCl) | reverse of the chlorination of the aromatic ring | 117.8 | 115.2 |
| N#Cc1ccc(-c2ccccn2)c([N+](=O)[O-])c1 + water (O) = 2-(4-cyanophenyl)pyridine (N#Cc1ccc(-c2ccccn2)cc1) + nitric acid (O[N+](=O)[O-]) | reverse of the nitration of the aromatic ring with nitric acid | 97.0 | 90.4 |
| N#Cc1ccc(-c2cc([N+](=O)[O-])ccn2)cc1 + water (O) = 2-(4-cyanophenyl)pyridine (N#Cc1ccc(-c2ccccn2)cc1) + nitric acid (O[N+](=O)[O-]) | reverse of the nitration of the aromatic ring with nitric acid | 115.4 | 109.0 |
| NC(=O)c1ccc(-c2ccccn2)cc1 = 2-(4-cyanophenyl)pyridine (N#Cc1ccc(-c2ccccn2)cc1) + water (O) | reverse of the addition of water to the C≡N bond | 73.0 | 25.3 |
| N#Cc1ccc(-c2cccnc2)cc1[N+](=O)[O-] + water (O) = 3-(4-cyanophenyl)pyridine (N#Cc1ccc(-c2cccnc2)cc1) + nitric acid (O[N+](=O)[O-]) | reverse of the nitration of the aromatic ring with nitric acid | 97.4 | 90.9 |
| N#Cc1ccc(-c2cccnc2[N+](=O)[O-])cc1 + water (O) = 3-(4-cyanophenyl)pyridine (N#Cc1ccc(-c2cccnc2)cc1) + nitric acid (O[N+](=O)[O-]) | reverse of the nitration of the aromatic ring with nitric acid | 105.5 | 100.0 |
| hydrogen cyanide (C#N) + 3-(4-methylphenyl)pyridine (Cc1ccc(-c2cccnc2)cc1) = 3-(4-cyanophenyl)pyridine (N#Cc1ccc(-c2cccnc2)cc1) + methane (C) | reverse of the exchange of groups with methane | -35.8 | -31.1 |
| N#Cc1ccc(-c2cccnc2)cc1Cl + hydrogen chloride (Cl) = 3-(4-cyanophenyl)pyridine (N#Cc1ccc(-c2cccnc2)cc1) + chlorine (ClCl) | reverse of the chlorination of the aromatic ring | 113.7 | 111.3 |
| N#Cc1ccc(-c2ccc(Cl)nc2)cc1 + hydrogen chloride (Cl) = 3-(4-cyanophenyl)pyridine (N#Cc1ccc(-c2cccnc2)cc1) + chlorine (ClCl) | reverse of the chlorination of the aromatic ring | 127.1 | 124.5 |
| NC(=O)c1ccc(-c2cccnc2)cc1 = 3-(4-cyanophenyl)pyridine (N#Cc1ccc(-c2cccnc2)cc1) + water (O) | reverse of the addition of water to the C≡N bond | 74.2 | 26.5 |
| Cc1ncccc1-c1ccc(C#N)cc1 + fluoroform (FC(F)F) = N#Cc1ccc(-c2cccnc2C(F)(F)F)cc1 + methane (C) | reverse of the exchange of groups with methane | 2.7 | 11.6 |
| N#Cc1ccc(-c2cc([N+](=O)[O-])cnc2C(F)(F)F)cc1 + water (O) = N#Cc1ccc(-c2cccnc2C(F)(F)F)cc1 + nitric acid (O[N+](=O)[O-]) | reverse of the nitration of the aromatic ring with nitric acid | 107.7 | 101.4 |
| N#Cc1ccc(-c2cc(Cl)cnc2C(F)(F)F)cc1 + hydrogen chloride (Cl) = N#Cc1ccc(-c2cccnc2C(F)(F)F)cc1 + chlorine (ClCl) | reverse of the chlorination of the aromatic ring | 115.9 | 113.6 |
| N#Cc1ccc(-c2cccnc2C(F)(F)F)cc1Cl + hydrogen chloride (Cl) = N#Cc1ccc(-c2cccnc2C(F)(F)F)cc1 + chlorine (ClCl) | reverse of the chlorination of the aromatic ring | 114.8 | 111.1 |
| NC(=O)c1ccc(-c2cccnc2C(F)(F)F)cc1 = N#Cc1ccc(-c2cccnc2C(F)(F)F)cc1 + water (O) | reverse of the addition of water to the C≡N bond | 76.2 | 27.5 |
| N#Cc1ccc(-c2cccnc2C(F)(F)F)c([N+](=O)[O-])c1 + water (O) = N#Cc1ccc(-c2cccnc2C(F)(F)F)cc1 + nitric acid (O[N+](=O)[O-]) | reverse of the nitration of the aromatic ring with nitric acid | 104.6 | 96.8 |
| hydrogen cyanide (C#N) + Cc1ccc(-c2cccnc2C(F)(F)F)cc1 = N#Cc1ccc(-c2cccnc2C(F)(F)F)cc1 + methane (C) | reverse of the exchange of groups with methane | -34.3 | -29.3 |
| 2-carbamoylpyridine (NC(=O)c1ccccn1) = 2-cyanopyridine (N#Cc1ccccn1) + water (O) | reverse of the addition of water to the C≡N bond | 103.1 | 55.6 |
| N#Cc1ccc([N+](=O)[O-])cn1 + water (O) = 2-cyanopyridine (N#Cc1ccccn1) + nitric acid (O[N+](=O)[O-]) | reverse of the nitration of the aromatic ring with nitric acid | 107.9 | 102.9 |
| N#Cc1cc(Cl)ccn1 + hydrogen chloride (Cl) = 2-cyanopyridine (N#Cc1ccccn1) + chlorine (ClCl) | reverse of the chlorination of the aromatic ring | 117.3 | 115.5 |
| N#Cc1ccc(Cl)cn1 + hydrogen chloride (Cl) = 2-cyanopyridine (N#Cc1ccccn1) + chlorine (ClCl) | reverse of the chlorination of the aromatic ring | 115.8 | 114.0 |
| N#Cc1cc([N+](=O)[O-])ccn1 + water (O) = 2-cyanopyridine (N#Cc1ccccn1) + nitric acid (O[N+](=O)[O-]) | reverse of the nitration of the aromatic ring with nitric acid | 106.9 | 101.5 |
| N#Cc1ccc([N+](=O)[O-])nc1C(=O)N=[N+]=[N-] + water (O) = N#Cc1cccnc1C(=O)N=[N+]=[N-] + nitric acid (O[N+](=O)[O-]) | reverse of the nitration of the aromatic ring with nitric acid | 105.3 | 99.8 |
| N#Cc1cccnc1C(=O)n1ccnn1 = N#Cc1cccnc1C(=O)N=[N+]=[N-] + acetylene (C#C) | reverse of the addition of acetylene to the azide | 242.0 | 189.4 |
| Cc1ncccc1C#N + [N-]=[N+]=NC=O = N#Cc1cccnc1C(=O)N=[N+]=[N-] + methane (C) | reverse of the exchange of groups with methane | -4.4 | 7.4 |
| N#Cc1cc([N+](=O)[O-])cnc1C(=O)N=[N+]=[N-] + water (O) = N#Cc1cccnc1C(=O)N=[N+]=[N-] + nitric acid (O[N+](=O)[O-]) | reverse of the nitration of the aromatic ring with nitric acid | 101.5 | 95.8 |
| [N-]=[N+]=NC(=O)c1ncccc1C(N)=O = N#Cc1cccnc1C(=O)N=[N+]=[N-] + water (O) | reverse of the addition of water to the C≡N bond | 82.6 | 33.7 |
| N#Cc1cc(Cl)cnc1C(=O)N=[N+]=[N-] + hydrogen chloride (Cl) = N#Cc1cccnc1C(=O)N=[N+]=[N-] + chlorine (ClCl) | reverse of the chlorination of the aromatic ring | 113.3 | 111.2 |
| N#Cc1cccnc1C(N)=O + nitrogen (N#N) = N#Cc1cccnc1C(=O)N=[N+]=[N-] + hydrogen ([H][H]) | reverse of the reduction of the azide with hydrogen | 371.7 | 379.9 |
| hydrogen cyanide (C#N) + Cc1cccnc1C(=O)N=[N+]=[N-] = N#Cc1cccnc1C(=O)N=[N+]=[N-] + methane (C) | reverse of the exchange of groups with methane | -16.3 | -15.0 |
| N#Cc1ccc(Cl)nc1C(=O)O + hydrogen chloride (Cl) = N#Cc1cccnc1C(=O)O + chlorine (ClCl) | reverse of the chlorination of the aromatic ring | 121.1 | 119.2 |
| COC(=O)c1ncccc1C#N + water (O) = N#Cc1cccnc1C(=O)O + methanol (CO) | reverse of the esterification with methanol | 11.2 | 7.0 |
| N#Cc1cc([N+](=O)[O-])cnc1C(=O)O + water (O) = N#Cc1cccnc1C(=O)O + nitric acid (O[N+](=O)[O-]) | reverse of the nitration of the aromatic ring with nitric acid | 98.5 | 93.2 |
| N#Cc1cc(Cl)cnc1C(=O)O + hydrogen chloride (Cl) = N#Cc1cccnc1C(=O)O + chlorine (ClCl) | reverse of the chlorination of the aromatic ring | 111.2 | 109.5 |
| N#Cc1ccc([N+](=O)[O-])nc1C(=O)O + water (O) = N#Cc1cccnc1C(=O)O + nitric acid (O[N+](=O)[O-]) | reverse of the nitration of the aromatic ring with nitric acid | 103.0 | 97.7 |
| hydrogen cyanide (C#N) + Cc1cccnc1C(=O)O = N#Cc1cccnc1C(=O)O + methane (C) | reverse of the exchange of groups with methane | -9.6 | -8.4 |
| 3-cyanopyridine (N#Cc1cccnc1) + carbon dioxide (O=C=O) = N#Cc1cccnc1C(=O)O | reverse of the loss of carbon dioxide | 34.1 | 80.0 |
| Cc1ncccc1C#N + formic acid (O=CO) = N#Cc1cccnc1C(=O)O + methane (C) | reverse of the exchange of groups with methane | -11.0 | 1.2 |
| N#Cc1ccc(Cl)nc1C=[N+]=[N-] + hydrogen chloride (Cl) = N#Cc1cccnc1C=[N+]=[N-] + chlorine (ClCl) | reverse of the chlorination of the aromatic ring | 126.8 | 124.7 |
| N#Cc1cccnc1CO + nitrogen (N#N) = N#Cc1cccnc1C=[N+]=[N-] + water (O) | reverse of the exchange of diazo nitrogen for water | 213.9 | 212.0 |
| N#Cc1c([N+](=O)[O-])ccnc1C=[N+]=[N-] + water (O) = N#Cc1cccnc1C=[N+]=[N-] + nitric acid (O[N+](=O)[O-]) | reverse of the nitration of the aromatic ring with nitric acid | 92.7 | 86.3 |
| [N-]=[N+]=Cc1ncccc1C(N)=O = N#Cc1cccnc1C=[N+]=[N-] + water (O) | reverse of the addition of water to the C≡N bond | 70.4 | 21.9 |
| diazomethane (C=[N+]=[N-]) + Cc1ncccc1C#N = N#Cc1cccnc1C=[N+]=[N-] + methane (C) | reverse of the exchange of groups with methane | -36.9 | -27.7 |
| N#Cc1cc(Cl)cnc1C=[N+]=[N-] + hydrogen chloride (Cl) = N#Cc1cccnc1C=[N+]=[N-] + chlorine (ClCl) | reverse of the chlorination of the aromatic ring | 113.0 | 111.3 |
| N#Cc1ccc([N+](=O)[O-])nc1C=[N+]=[N-] + water (O) = N#Cc1cccnc1C=[N+]=[N-] + nitric acid (O[N+](=O)[O-]) | reverse of the nitration of the aromatic ring with nitric acid | 112.3 | 106.8 |
| hydrogen cyanide (C#N) + Cc1cccnc1C=[N+]=[N-] = N#Cc1cccnc1C=[N+]=[N-] + methane (C) | reverse of the exchange of groups with methane | -36.2 | -34.2 |
| N#Cc1cccnc1Cc1ccc([N+](=O)[O-])cc1 + water (O) = N#Cc1cccnc1Cc1ccccc1 + nitric acid (O[N+](=O)[O-]) | reverse of the nitration of the aromatic ring with nitric acid | 128.8 | 121.8 |
| toluene (Cc1ccccc1) + Cc1ncccc1C#N = N#Cc1cccnc1Cc1ccccc1 + methane (C) | reverse of the exchange of groups with methane | -12.3 | 3.7 |
| N#Cc1ccc([N+](=O)[O-])nc1Cc1ccccc1 + water (O) = N#Cc1cccnc1Cc1ccccc1 + nitric acid (O[N+](=O)[O-]) | reverse of the nitration of the aromatic ring with nitric acid | 113.3 | 106.9 |
| N#Cc1cccnc1C(Cl)c1ccccc1 + hydrogen chloride (Cl) = N#Cc1cccnc1Cc1ccccc1 + chlorine (ClCl) | reverse of the chlorination of a saturated carbon | 105.9 | 103.0 |
| N#Cc1cccnc1Cc1ccc(Cl)cc1 + hydrogen chloride (Cl) = N#Cc1cccnc1Cc1ccccc1 + chlorine (ClCl) | reverse of the chlorination of the aromatic ring | 123.4 | 120.4 |
| NC(=O)c1cccnc1Cc1ccccc1 = N#Cc1cccnc1Cc1ccccc1 + water (O) | reverse of the addition of water to the C≡N bond | 69.8 | 21.0 |
| hydrogen cyanide (C#N) + Cc1cccnc1Cc1ccccc1 = N#Cc1cccnc1Cc1ccccc1 + methane (C) | reverse of the exchange of groups with methane | -34.8 | -32.3 |
| N#Cc1ccc(Cl)nc1Cc1ccccc1 + hydrogen chloride (Cl) = N#Cc1cccnc1Cc1ccccc1 + chlorine (ClCl) | reverse of the chlorination of the aromatic ring | 127.0 | 124.3 |
| N#Cc1cc([N+](=O)[O-])cnc1O + water (O) = N#Cc1cccnc1O + nitric acid (O[N+](=O)[O-]) | reverse of the nitration of the aromatic ring with nitric acid | 109.9 | 104.5 |
| N#Cc1c(Cl)ccnc1O + hydrogen chloride (Cl) = N#Cc1cccnc1O + chlorine (ClCl) | reverse of the chlorination of the aromatic ring | 113.7 | 111.6 |
| N#Cc1cc(Cl)cnc1O + hydrogen chloride (Cl) = N#Cc1cccnc1O + chlorine (ClCl) | reverse of the chlorination of the aromatic ring | 110.7 | 109.0 |
| hydrogen cyanide (C#N) + Cc1cccnc1O = N#Cc1cccnc1O + methane (C) | reverse of the exchange of groups with methane | -24.7 | -22.3 |
| NC(=O)c1cccnc1O = N#Cc1cccnc1O + water (O) | reverse of the addition of water to the C≡N bond | 89.0 | 41.0 |
| N#Cc1ccc([N+](=O)[O-])nc1O + water (O) = N#Cc1cccnc1O + nitric acid (O[N+](=O)[O-]) | reverse of the nitration of the aromatic ring with nitric acid | 108.8 | 103.5 |
| N#Cc1ccc([N+](=O)[O-])nc1ON=O + water (O) = N#Cc1cccnc1ON=O + nitric acid (O[N+](=O)[O-]) | reverse of the nitration of the aromatic ring with nitric acid | 109.3 | 104.2 |
| NC(=O)c1cccnc1ON=O = N#Cc1cccnc1ON=O + water (O) | reverse of the addition of water to the C≡N bond | 87.6 | 38.8 |
| N#Cc1ccc(Cl)nc1ON=O + hydrogen chloride (Cl) = N#Cc1cccnc1ON=O + chlorine (ClCl) | reverse of the chlorination of the aromatic ring | 124.3 | 122.5 |
| N#Cc1cccnc1O + O=NO = N#Cc1cccnc1ON=O + water (O) | reverse of the hydrolysis of the nitrite | 17.6 | 19.4 |
| hydrogen cyanide (C#N) + Cc1cccnc1ON=O = N#Cc1cccnc1ON=O + methane (C) | reverse of the exchange of groups with methane | -22.6 | -20.5 |
| N#Cc1c([N+](=O)[O-])ccnc1ON=O + water (O) = N#Cc1cccnc1ON=O + nitric acid (O[N+](=O)[O-]) | reverse of the nitration of the aromatic ring with nitric acid | 87.5 | 81.5 |
| N#Cc1c(Cl)ccnc1ON=O + hydrogen chloride (Cl) = N#Cc1cccnc1ON=O + chlorine (ClCl) | reverse of the chlorination of the aromatic ring | 113.6 | 111.2 |
| N#Cc1ncc([N+](=O)[O-])cc1-c1ccc(Cl)cc1 + water (O) = N#Cc1ncccc1-c1ccc(Cl)cc1 + nitric acid (O[N+](=O)[O-]) | reverse of the nitration of the aromatic ring with nitric acid | 108.5 | 102.4 |
| NC(=O)c1ncccc1-c1ccc(Cl)cc1 = N#Cc1ncccc1-c1ccc(Cl)cc1 + water (O) | reverse of the addition of water to the C≡N bond | 85.9 | 37.5 |
| N#Cc1ncccc1-c1ccc(Cl)cc1Cl + hydrogen chloride (Cl) = N#Cc1ncccc1-c1ccc(Cl)cc1 + chlorine (ClCl) | reverse of the chlorination of the aromatic ring | 114.0 | 111.4 |
| N#Cc1ncc(Cl)cc1-c1ccc(Cl)cc1 + hydrogen chloride (Cl) = N#Cc1ncccc1-c1ccc(Cl)cc1 + chlorine (ClCl) | reverse of the chlorination of the aromatic ring | 116.4 | 114.2 |
| hydrogen cyanide (C#N) + Cc1ncccc1-c1ccc(Cl)cc1 = N#Cc1ncccc1-c1ccc(Cl)cc1 + methane (C) | reverse of the exchange of groups with methane | -23.8 | -18.6 |
| N#Cc1nccc([N+](=O)[O-])c1-c1ccc(Cl)cc1 + water (O) = N#Cc1ncccc1-c1ccc(Cl)cc1 + nitric acid (O[N+](=O)[O-]) | reverse of the nitration of the aromatic ring with nitric acid | 92.6 | 87.0 |
| Cc1cccnc1C#N + fluoroform (FC(F)F) = N#Cc1ncccc1C(F)(F)F + methane (C) | reverse of the exchange of groups with methane | 5.3 | 14.9 |
| N#Cc1nccc([N+](=O)[O-])c1C(F)(F)F + water (O) = N#Cc1ncccc1C(F)(F)F + nitric acid (O[N+](=O)[O-]) | reverse of the nitration of the aromatic ring with nitric acid | 69.0 | 62.7 |
| N#Cc1ncc(Cl)cc1C(F)(F)F + hydrogen chloride (Cl) = N#Cc1ncccc1C(F)(F)F + chlorine (ClCl) | reverse of the chlorination of the aromatic ring | 112.7 | 110.7 |
| NC(=O)c1ncccc1C(F)(F)F = N#Cc1ncccc1C(F)(F)F + water (O) | reverse of the addition of water to the C≡N bond | 89.7 | 39.8 |
| N#Cc1nc([N+](=O)[O-])ccc1C(F)(F)F + water (O) = N#Cc1ncccc1C(F)(F)F + nitric acid (O[N+](=O)[O-]) | reverse of the nitration of the aromatic ring with nitric acid | 101.6 | 96.2 |
| hydrogen cyanide (C#N) + Cc1ncccc1C(F)(F)F = N#Cc1ncccc1C(F)(F)F + methane (C) | reverse of the exchange of groups with methane | -4.0 | -1.1 |
| N#Cc1nccc(Cl)c1C(F)(F)F + hydrogen chloride (Cl) = N#Cc1ncccc1C(F)(F)F + chlorine (ClCl) | reverse of the chlorination of the aromatic ring | 91.1 | 88.2 |